Conformers, calculated (gas phase, atoms numbered as in the SMILES, hydrogens last, ±0.4 kJ/mol)

**O=C(Nc1ccc2ccccc2c1)[C@@]1(B(O)O)CC[C@@H]2NCC[C@@H]21**

conformer  shape                                                                                                                               energy above the lowest (kJ/mol)
1          O1-C2-N3-C4 -1°; C2-N3-C4-C5 16°; O1-C2-C14-B15 61°; C2-C14-B15-O16 142°; C14-B15-O16-H33 179°; hydrogen bond O17-H···O1 1.94 Å     0.00
2          O1-C2-N3-C4 7°; C2-N3-C4-C5 -25°; O1-C2-C14-B15 102°; C2-C14-B15-O16 -158°; C14-B15-O16-H33 7°; hydrogen bond O16-H···N21 1.78 Å    5.61
3          O1-C2-N3-C4 2°; C2-N3-C4-C5 -179°; O1-C2-C14-B15 124°; C2-C14-B15-O16 -88°; C14-B15-O16-H33 176°                                    22.51
4          O1-C2-N3-C4 -2°; C2-N3-C4-C5 -6°; O1-C2-C14-B15 -120°; C2-C14-B15-O16 112°; C14-B15-O16-H33 -180°; hydrogen bond N3-H···O17 2.16 Å  27.06
5          O1-C2-N3-C4 -1°; C2-N3-C4-C5 177°; O1-C2-C14-B15 108°; C2-C14-B15-O16 124°; C14-B15-O16-H33 -178°                                   41.01

**O=C(Nc1ccc2ccccc2c1)[C@@]1(B(O)O)CC[C@@H]2NCC[C@H]21**

conformer  shape                                                                                                                             energy above the lowest (kJ/mol)
1          O1-C2-N3-C4 -5°; C2-N3-C4-C5 3°; O1-C2-C14-B15 -137°; C2-C14-B15-O16 107°; C14-B15-O16-H33 180°; hydrogen bond N3-H···O17 2.07 Å  0.00
2          O1-C2-N3-C4 -1°; C2-N3-C4-C5 3°; O1-C2-C14-B15 44°; C2-C14-B15-O16 65°; C14-B15-O16-H33 -178°                                     13.10